# Enthalpies of isomers, computed (isolated molecules, 298.15 K)

## C12H16N2OS2 (±0.3 kcal/mol)

{"isomer": "NCC[C@H]1Cc2cccc(C(N)=O)c2S[C@H]1S", "enthalpy_above_the_lowest_of_these_kcal_per_mol": 0.0}
{"isomer": "NCC[C@H]1Cc2cccc(C(N)=O)c2S[C@@H]1S", "enthalpy_above_the_lowest_of_these_kcal_per_mol": 0.8}

## C11H20O (±0.5 kcal/mol)

{"isomer": "C[C@H]1CCC(=O)[C@@H](C(C)(C)C)C1", "enthalpy_above_the_lowest_of_these_kcal_per_mol": 0.0}
{"isomer": "CC[C@H]1CCC(=O)[C@@H](C(C)C)C1", "enthalpy_above_the_lowest_of_these_kcal_per_mol": 1.1}
{"isomer": "CC[C@H]1C[C@@H](C(C)C)CCC1=O", "enthalpy_above_the_lowest_of_these_kcal_per_mol": 1.3}
{"isomer": "C=CO[C@H]1CC[C@@H](C(C)C)[C@@H]1C", "enthalpy_above_the_lowest_of_these_kcal_per_mol": 23.9}

## C12H19N (±0.6 kcal/mol)

{"isomer": "CCc1cc(C(C)(C)C)ccc1N", "enthalpy_above_the_lowest_of_these_kcal_per_mol": 0.0}
{"isomer": "CC(C)c1ccnc(C(C)(C)C)c1", "enthalpy_above_the_lowest_of_these_kcal_per_mol": 2.1}
{"isomer": "CC(C)c1cc(C(C)(C)C)ccn1", "enthalpy_above_the_lowest_of_these_kcal_per_mol": 2.3}
{"isomer": "CC(C)c1ccc(C(C)(C)C)nc1", "enthalpy_above_the_lowest_of_these_kcal_per_mol": 3.2}
{"isomer": "CCc1cccc(NC(C)(C)C)c1", "enthalpy_above_the_lowest_of_these_kcal_per_mol": 6.7}
{"isomer": "CC(C)c1ncccc1C(C)(C)C", "enthalpy_above_the_lowest_of_these_kcal_per_mol": 8.6}
{"isomer": "CC(C)c1cccnc1C(C)(C)C", "enthalpy_above_the_lowest_of_these_kcal_per_mol": 9.0}
{"isomer": "Cc1ccccc1[C@H](C)CN(C)C", "enthalpy_above_the_lowest_of_these_kcal_per_mol": 18.7}
{"isomer": "C(=N\\[C@]12CCCC[C@H]1CC2)/C1CC1", "enthalpy_above_the_lowest_of_these_kcal_per_mol": 54.6}
{"isomer": "C#C[C@H]1CN[C@H]2CCCCCC[C@H]12", "enthalpy_above_the_lowest_of_these_kcal_per_mol": 56.3}
{"isomer": "C#C[C@]1(CN)CCCCC[C@@H]1C=C", "enthalpy_above_the_lowest_of_these_kcal_per_mol": 66.1}
{"isomer": "C#C[C@H]1C[C@H](CC)NCC[C@H]1C=C", "enthalpy_above_the_lowest_of_these_kcal_per_mol": 68.7}

## C12H13N (±0.6 kcal/mol)

{"isomer": "Nc1ccc(C2C=CCC=C2)cc1", "enthalpy_above_the_lowest_of_these_kcal_per_mol": 0.0}
{"isomer": "Cc1ccc(C2C=CNC=C2)cc1", "enthalpy_above_the_lowest_of_these_kcal_per_mol": 0.2}
{"isomer": "C1=CC(Cc2ccccc2)C=CN1", "enthalpy_above_the_lowest_of_these_kcal_per_mol": 2.0}
{"isomer": "N[C@@H]1C=C[C@@H](c2ccccc2)C=C1", "enthalpy_above_the_lowest_of_these_kcal_per_mol": 4.8}
{"isomer": "C[C@@H]1C=C[C@H](c2ccncc2)C=C1", "enthalpy_above_the_lowest_of_these_kcal_per_mol": 5.3}
{"isomer": "Cc1ccc(N2C=CC=CC2)cc1", "enthalpy_above_the_lowest_of_these_kcal_per_mol": 5.3}
{"isomer": "C1=CCN(Cc2ccccc2)C=C1", "enthalpy_above_the_lowest_of_these_kcal_per_mol": 10.7}
{"isomer": "C=CC[C@H]1C=C1c1ccc(N)cc1", "enthalpy_above_the_lowest_of_these_kcal_per_mol": 47.0}